**Conformers of O=S(=O)(Cc1nnno1)N[C@H]1CCC[C@@H]2CCC[C@@H]21, calculated (gas phase, atoms numbered as in the SMILES, hydrogens last, ±0.4 kJ/mol)**

conformer: shape | ΔE (kJ/mol)
- 1: O1-S2-C4-C5 -177°; S2-C4-C5-N6 -92°; O1-S2-N10-C11 150°; S2-N10-C11-C12 133°; N10 on C11 equatorial; C16 on C15 axial; C18 on C19 equatorial | 0.00
- 2: O1-S2-C4-C5 177°; S2-C4-C5-N6 70°; O1-S2-N10-C11 41°; S2-N10-C11-C12 132°; N10 on C11 axial; C16 on C15 equatorial; C18 on C19 axial | 2.05
- 3: O1-S2-C4-C5 -56°; S2-C4-C5-N6 -94°; O1-S2-N10-C11 12°; S2-N10-C11-C12 149°; N10 on C11 axial; C16 on C15 equatorial; C18 on C19 axial | 3.56
- 4: O1-S2-C4-C5 -50°; S2-C4-C5-N6 -90°; O1-S2-N10-C11 -146°; S2-N10-C11-C12 170°; N10 on C11 axial; C16 on C15 equatorial; C18 on C19 axial | 5.12
- 5: O1-S2-C4-C5 61°; S2-C4-C5-N6 -94°; O1-S2-N10-C11 -15°; S2-N10-C11-C12 82°; N10 on C11 axial; C16 on C15 equatorial; C18 on C19 axial | 5.71